Dissociation curves, computed (isolated molecules, molecules kept rigid in the shapes that they have in contact, zero with the same shapes far apart, machine-learned potential, ±0.4 kJ/mol)

**CCC(=N)OC and hydrogen bromide, Br, N···Br**

distance (Å): energy (kJ/mol)
2.78: -18
2.98: -38
3.18: -42
3.38: -40
3.58: -35
3.88: -26
4.18: -19
4.68: -11
5.18: -7
6.18: -3
7.18: -1
9.18: 0

**C=CCC(N)=O and ethylene oxide, C1CO1, H···O**

1.51: -13
1.71: -34
1.91: -39
2.11: -36
2.31: -31
2.61: -24
2.91: -18
3.41: -11
3.91: -7
4.91: -3
5.91: -2
7.91: -1

**C#CCC#CC and acetaldehyde, CC=O, C···C**

2.89: -12
3.09: -19
3.29: -21
3.49: -20
3.69: -18
3.99: -15
4.29: -12
4.79: -8
5.29: -5
6.29: -2
7.29: -1
9.29: 0

**C=CCCF and furan, c1ccoc1, C···C**

2.99: -4
3.19: -13
3.39: -15
3.59: -14
3.79: -12
4.09: -9
4.39: -6
4.89: -4
5.39: -2
6.39: -1
7.39: 0
9.39: 0